Calculated tautomeric equilibria (isolated molecules, 298.15 K, ±1.7 kJ/mol)

tautomer A    tautomer B    ΔH (A to B) (kJ/mol)  ΔG (A to B) (kJ/mol)
CSC=C(O)NCSC  CSCNC(=O)CSC  -95.5                 -95.3
CSCN=C(O)CSC  CSCNC(=O)CSC  -58.8                 -60.6